Calculated conformers (isolated molecules, atoms numbered as in the SMILES, hydrogens last, ±0.4 kJ/mol):

CSc1cccc(/N=C\c2n[nH]cc2CNc2ccccn2)c1:

| conformer | shape | relative energy (kJ/mol) |
| --- | --- | --- |
| 1 | C1-S2-C3-C4 -1°; C6-C7-N8-C9 130°; N8-C9-C10-N11 147°; C13-C14-C15-N16 21°; C14-C15-N16-C17 -175° | 0.0 |
| 2 | C1-S2-C3-C4 4°; C6-C7-N8-C9 129°; N8-C9-C10-N11 150°; C13-C14-C15-N16 14°; C14-C15-N16-C17 65° | 0.0 |
| 3 | C1-S2-C3-C4 -115°; C6-C7-N8-C9 59°; N8-C9-C10-N11 -148°; C13-C14-C15-N16 -8°; C14-C15-N16-C17 72° | 1.5 |
| 4 | C1-S2-C3-C4 179°; C6-C7-N8-C9 -55°; N8-C9-C10-N11 148°; C13-C14-C15-N16 20°; C14-C15-N16-C17 -80° | 3.9 |
| 5 | C1-S2-C3-C4 103°; C6-C7-N8-C9 128°; N8-C9-C10-N11 146°; C13-C14-C15-N16 127°; C14-C15-N16-C17 -179° | 4.9 |

COCCC(=O)O/N=C/NC(C)=O:

| conformer | shape | relative energy (kJ/mol) |
| --- | --- | --- |
| 1 | C1-O2-C3-C4 -70°; O2-C3-C4-C5 83°; C3-C4-C5-O6 40°; C4-C5-O7-N8 179°; C5-O7-N8-C9 169° | 0.0 |
| 2 | C1-O2-C3-C4 -67°; O2-C3-C4-C5 -49°; C3-C4-C5-O6 115°; C4-C5-O7-N8 -180°; C5-O7-N8-C9 -167° | 1.1 |
| 3 | C1-O2-C3-C4 -180°; O2-C3-C4-C5 180°; C3-C4-C5-O6 -1°; C4-C5-O7-N8 179°; C5-O7-N8-C9 179° | 3.7 |
| 4 | C1-O2-C3-C4 178°; O2-C3-C4-C5 -179°; C3-C4-C5-O6 98°; C4-C5-O7-N8 -1°; C5-O7-N8-C9 -178° | 4.0 |
| 5 | C1-O2-C3-C4 -180°; O2-C3-C4-C5 180°; C3-C4-C5-O6 0°; C4-C5-O7-N8 0°; C5-O7-N8-C9 -180° | 4.2 |